Electron affinities of radicals, computed (isolated molecules, 298.15 K, machine-learned potential, ±2 kJ/mol)

radical	anion	electron affinity (kJ/mol)
[C]#Cc1cc(C=O)nc(C(=O)O)n1	[C-]#Cc1cc(C=O)nc(C(=O)O)n1	430.9
C#Cc1cc(C=O)nc(C([O])=O)n1	C#Cc1cc(C=O)nc(C(=O)[O-])n1	369.3
CC(C)(CC[NH])[N+](=O)[O-]	CC(C)(CC[NH-])[N+](=O)[O-]	128.5
[N-]=[N+]=NC1CCC[C](C=O)C1	[N-]=[N+]=NC1CCC[C-](C=O)C1	190.0